Bonds broken and formed, calculated (gas phase, 298.15 K, bond dissociation enthalpies in kJ/mol, machine-learned potential, ±2 kJ/mol):

CCC(=O)NCSC + water, O -> propionic acid, CCC(=O)O + CSCN; broken C-N in CCC(=O)NCSC 402.9, O-H in water, O 496.4; formed C-O in propionic acid, CCC(=O)O 457.8, N-H in CSCN 420.9; ΔH 899.3 - 878.7 = 20.6 kJ/mol

CCCC(=O)NC + water, O -> CCCC(=O)NO + methane, C; broken N-C in CCCC(=O)NC 395.9, O-H in water, O 496.4; formed N-O in CCCC(=O)NO 295.3, C-H in methane, C 438.0; ΔH 892.3 - 733.3 = 159.0 kJ/mol

CCCC(=O)NCC + hydrogen peroxide, OO -> CCCC(=O)O + CCNO; broken C-N in CCCC(=O)NCC 403.6, O-O in hydrogen peroxide, OO 209.5; formed C-O in CCCC(=O)O 457.7, N-O in CCNO 264.0; ΔH 613.1 - 721.7 = -108.6 kJ/mol

CCCC(=O)NCC(=O)O + hydrogen peroxide, OO -> O=C(O)O + CCCC(=O)NCO; broken C-C in CCCC(=O)NCC(=O)O 361.3, O-O in hydrogen peroxide, OO 209.5; formed C-O in O=C(O)O 465.2, C-O in CCCC(=O)NCO 389.1; ΔH 570.8 - 854.3 = -283.5 kJ/mol